## Calculated conformers of O=Cc1cc(-c2ccccc2)ccn1 (isolated molecules, atoms numbered as in the SMILES, hydrogens last, from a machine-learned potential, ±0.4 kJ/mol)

conformer: shape | relative energy (kJ/mol)
1: O1-C2-C3-C4 0°; C4-C5-C6-C7 144° | 0.00
2: O1-C2-C3-C4 -180°; C4-C5-C6-C7 38° | 18.42